A distorted molecule: calculated positions (pm) and forces (nN, ±0.014); atoms in the order of the SMILES, hydrogens last

C#CCc1cccc(/C=C\S)c1:

Energy above the relaxed shape: 189 zJ

{"atoms": ["C", "C", "C", "C", "C", "C", "C", "C", "C", "C", "S", "C", "H", "H", "H", "H", "H", "H", "H", "H", "H", "H"],
 "positions": [[132.7, 173.6, 286.1], [158.4, 180.7, 162.9], [178.5, 169.8, 23.6], [80.3, 86.2, -56.8], [52.7, 118.0, -185.9], [-36.7, 37.3, -254.8], [-98.2, -61.9, -199.0], [-60.1, -105.0, -67.6], [-118.5, -229.3, -6.8], [-176.3, -238.0, 121.6], [-194.4, -119.9, 246.8], [29.9, -29.2, 1.3], [117.4, 175.1, 392.1], [289.9, 134.7, -4.6], [177.7, 273.6, -19.5], [97.1, 203.9, -228.8], [-54.4, 54.8, -364.2], [-149.8, -138.4, -251.0], [-133.7, -310.4, -66.7], [-216.6, -331.9, 152.2], [-147.8, -13.9, 185.3], [53.8, -58.6, 105.3]],
 "forces": [[1.516, 0.566, -6.569], [-1.923, -1.269, 9.494], [4.116, 1.423, -5.039], [1.968, 0.473, 2.555], [-0.704, -0.201, 0.208], [2.009, 5.607, -6.74], [-0.821, -7.746, 5.219], [-2.003, -1.235, -0.133], [-1.491, 4.599, 5.764], [2.598, 0.857, -4.634], [-0.461, -0.703, 0.98], [-0.374, -0.388, 2.154], [0.029, 0.038, -0.538], [-3.643, 0.828, 1.468], [-0.085, -1.251, 0.497], [0.532, 1.061, -0.862], [0.261, 0.147, 1.879], [-1.541, -0.034, -1.288], [-0.32, -3.417, -2.476], [-0.407, -0.802, 0.1], [0.463, 0.882, -0.761], [0.283, 0.569, -1.279]]}